**Calculated conformers of CCO[C@@H]1N[C@@H]2CCSCC[C@@H]2[C@H](C(F)F)N1 (gas phase, atoms numbered as in the SMILES, hydrogens last, from a machine-learned potential, ±0.004 eV)**

| conformer | shape | ΔE (eV) |
| --- | --- | --- |
| 1 | C1-C2-O3-C4 -86°; C2-O3-C4-N5 -75°; C12-C13-C14-F15 57°; O3 on C4 equatorial; C7 on C6 equatorial; C11 on C12 axial; C14 on C13 equatorial | 0.000 |
| 2 | C1-C2-O3-C4 177°; C2-O3-C4-N5 60°; C12-C13-C14-F15 55°; O3 on C4 equatorial; C7 on C6 equatorial; C11 on C12 axial; C14 on C13 equatorial | 0.050 |
| 3 | C1-C2-O3-C4 115°; C2-O3-C4-N5 62°; C12-C13-C14-F15 56°; O3 on C4 equatorial; C7 on C6 equatorial; C11 on C12 axial; C14 on C13 equatorial | 0.069 |
| 4 | C1-C2-O3-C4 -88°; C2-O3-C4-N5 -76°; C12-C13-C14-F15 57°; O3 on C4 equatorial; C7 on C6 equatorial; C11 on C12 axial; C14 on C13 equatorial | 0.073 |
| 5 | C1-C2-O3-C4 -179°; C2-O3-C4-N5 -166°; C12-C13-C14-F15 161°; O3 on C4 equatorial; C7 on C6 equatorial; C11 on C12 axial; C14 on C13 equatorial | 0.078 |